Bond strengths (computed, isolated molecules, 298.15 K, from a machine-learned potential, ±0.4 kcal/mol)

N=C=NCCN:

bond: radicals formed | bond dissociation enthalpy (kcal/mol)
C-N: [N]=C=N + [CH2]CN | 76.0
C-C: [CH2]N=C=N + [CH2]N | 76.6
C-N: [CH2]CN=C=N + [NH2] (amino radical) | 87.6
N-H: [N]=C=NCCN + [H] (hydrogen atom) | 88.6
C-H: N=C=NC[CH]N + [H] (hydrogen atom) | 92.3
C-H: N=C=N[CH]CN + [H] (hydrogen atom) | 92.8
N-H: [NH]CCN=C=N + [H] (hydrogen atom) | 100.1

N=C=NCCl:

C-N: [N]=C=N + [CH2]Cl | 72.6
C-Cl: [CH2]N=C=N + [Cl] (chlorine atom) | 76.8
C-H: N=C=N[CH]Cl + [H] (hydrogen atom) | 90.4
N-H: [N]=C=NCCl + [H] (hydrogen atom) | 90.7

N=C=NCF:

C-N: [N]=C=N + [CH2]F | 78.6
N-H: [N]=C=NCF + [H] (hydrogen atom) | 90.5
C-H: N=C=N[CH]F + [H] (hydrogen atom) | 93.5
C-F: [CH2]N=C=N + [F] (fluorine atom) | 107.7

N=C=NCN:

C-N: [N]=C=N + [CH2]N | 70.3
C-N: [CH2]N=C=N + [NH2] (amino radical) | 81.7
C-H: N=C=N[CH]N + [H] (hydrogen atom) | 87.5
N-H: [N]=C=NCN + [H] (hydrogen atom) | 88.3
N-H: [NH]CN=C=N + [H] (hydrogen atom) | 102.1